**Heats of reaction (calculated, gas phase, 298.15 K, ±0.4 to 0.9 kcal/mol)**

reaction: type | heat of reaction (kcal/mol)
OCCc1ccncc1 = O=CCc1ccncc1 + [H][H]: loss of hydrogen from the alcohol | 18.8
OCCc1ccncc1 + O[N+](=O)[O-] = O=[N+]([O-])c1cnccc1CCO + O: nitration of the aromatic ring with nitric acid | -26.3
CC(C)(C)c1nc(C=O)cs1 + C = C=O + Cc1csc(C(C)(C)C)n1: exchange of groups with methane | 10.2
CC(C)(C)c1nc(C=O)cs1 + OO = CC(C)(C)c1nc(C(=O)O)cs1 + O: oxidation of the C(=O)-H group with hydrogen peroxide | -87.1
Oc1cccc(C=CCBr)c1 + O = Oc1cccc(C(O)CCBr)c1: addition of water to the C=C bond | -9.0
Oc1cccc(C=CCBr)c1 + Cl = Oc1cccc(C=CCCl)c1 + Br: exchange of bromine for chlorine | 2.8
CC(C[SiH3])OC(=O)Cc1cccs1 + O = CC(O)C[SiH3] + O=C(O)Cc1cccs1: hydrolysis of the C(=O)-O bond | 5.6
CC(C[SiH3])OC(=O)Cc1cccs1 + O[N+](=O)[O-] = CC(C[SiH3])OC(=O)Cc1cc([N+](=O)[O-])cs1 + O: nitration of the aromatic ring with nitric acid | -28.4
CCP + ClCl = CC(P)Cl + Cl: chlorination of a saturated carbon | -28.6
CCP + C = CC + CP: exchange of groups with methane | 2.1
C#CCC(C)CBr + ClCl = C#CCC(C)C(Cl)Br + Cl: chlorination of a saturated carbon | -26.6
C#CCC(C)CBr = C#CCC(=C)C + Br: loss of hydrogen bromide | 16.2
C[Si](C)(C)OB(O)c1cccs1 + ClCl = C[Si](C)(C)OB(O)c1ccc(Cl)s1 + Cl: chlorination of the aromatic ring | -25.1
C[Si](C)(C)OB(O)c1cccs1 + ClCl = C[Si](C)(C)OB(O)c1cc(Cl)cs1 + Cl: chlorination of the aromatic ring | -27.9
C=NOC(=O)CN(C)C + C = C=NOC=O + CCN(C)C: exchange of groups with methane | 6.3
C=NOC(=O)CN(C)C + [H][H] = CNOC(=O)CN(C)C: hydrogenation of the C=N bond | -21.8